Effects of one substituent (computed, gas phase, 298.15 K, machine-learned potential, ±0.02 eV):

Bond dissociation enthalpy

{"substituent": "4-aminophenyl", "molecule": "NCCc1ccc(N)cc1", "product": "NC[CH]c1ccc(N)cc1 + [H]", "bond_dissociation_enthalpy_ev": 3.829}
{"substituent": "methylthio", "molecule": "CSCCN", "product": "CS[CH]CN + [H]", "bond_dissociation_enthalpy_ev": 4.048}
{"substituent": "phenoxy", "molecule": "NCCOc1ccccc1", "product": "NC[CH]Oc1ccccc1 + [H]", "bond_dissociation_enthalpy_ev": 4.190}
{"substituent": "oxiranyl", "molecule": "NCCC1CO1", "product": "NC[CH]C1CO1 + [H]", "bond_dissociation_enthalpy_ev": 4.200}
{"substituent": "2-hydroxyethyl", "molecule": "NCCCCO", "product": "NC[CH]CCO + [H]", "bond_dissociation_enthalpy_ev": 4.259}
{"substituent": "cyclobutyl", "molecule": "NCCC1CCC1", "product": "NC[CH]C1CCC1 + [H]", "bond_dissociation_enthalpy_ev": 4.270}
{"substituent": "methylsulfinyl", "molecule": "CS(=O)CCN", "product": "CS(=O)[CH]CN + [H]", "bond_dissociation_enthalpy_ev": 4.275}
{"substituent": "allyl", "molecule": "C=CCCCN", "product": "C=CC[CH]CN + [H]", "bond_dissociation_enthalpy_ev": 4.307}
{"substituent": "tert-butyl", "molecule": "CC(C)(C)CCN", "product": "CC(C)(C)[CH]CN + [H]", "bond_dissociation_enthalpy_ev": 4.320}
{"substituent": "aminomethyl", "molecule": "NCCCN", "product": "NC[CH]CN + [H]", "bond_dissociation_enthalpy_ev": 4.329}
{"substituent": "benzyl", "molecule": "NCCCc1ccccc1", "product": "NC[CH]Cc1ccccc1 + [H]", "bond_dissociation_enthalpy_ev": 4.348}
{"substituent": "H", "molecule": "CCN", "product": "[CH2]CN + [H]", "bond_dissociation_enthalpy_ev": 4.412}

Deprotonation enthalpy

{"substituent": "4-pyridyl", "molecule": "C=CCc1ccc(-c2ccncc2)[nH]1", "product": "C=CCc1ccc(-c2ccncc2)[n-]1", "deprotonation_enthalpy_ev": 14.808}
{"substituent": "fluoro", "molecule": "C=CCc1ccc(F)[nH]1", "product": "C=CCc1ccc(F)[n-]1", "deprotonation_enthalpy_ev": 15.033}
{"substituent": "hydroxy", "molecule": "C=CCc1ccc(O)[nH]1", "product": "C=CCc1ccc(O)[n-]1", "deprotonation_enthalpy_ev": 15.203}
{"substituent": "methylthio", "molecule": "C=CCc1ccc(SC)[nH]1", "product": "C=CCc1ccc(SC)[n-]1", "deprotonation_enthalpy_ev": 15.205}
{"substituent": "propynyl", "molecule": "C=CCc1ccc(C#CC)[nH]1", "product": "C=CCc1ccc(C#CC)[n-]1", "deprotonation_enthalpy_ev": 15.258}
{"substituent": "cyclopropyl", "molecule": "C=CCc1ccc(C2CC2)[nH]1", "product": "C=CCc1ccc(C2CC2)[n-]1", "deprotonation_enthalpy_ev": 15.373}
{"substituent": "H", "molecule": "C=CCc1ccc[nH]1", "product": "C=CCc1ccc[n-]1", "deprotonation_enthalpy_ev": 15.488}

Proton affinity

{"substituent": "nitro", "molecule": "CC(C)c1ccc([N+](=O)[O-])cn1", "product": "CC(C)c1ccc([N+](=O)[O-])c[nH+]1", "proton_affinity_ev": 9.319}
{"substituent": "formyl", "molecule": "CC(C)c1ccc(C=O)cn1", "product": "CC(C)c1ccc(C=O)c[nH+]1", "proton_affinity_ev": 9.609}
{"substituent": "carbamoyl", "molecule": "CC(C)c1ccc(C(N)=O)cn1", "product": "CC(C)c1ccc(C(N)=O)c[nH+]1", "proton_affinity_ev": 9.802}
{"substituent": "mercapto", "molecule": "CC(C)c1ccc(S)cn1", "product": "CC(C)c1ccc(S)c[nH+]1", "proton_affinity_ev": 9.816}
{"substituent": "hydroxy", "molecule": "CC(C)c1ccc(O)cn1", "product": "CC(C)c1ccc(O)c[nH+]1", "proton_affinity_ev": 9.896}
{"substituent": "vinyl", "molecule": "C=Cc1ccc(C(C)C)nc1", "product": "C=Cc1ccc(C(C)C)[nH+]c1", "proton_affinity_ev": 9.949}
{"substituent": "methoxy", "molecule": "COc1ccc(C(C)C)nc1", "product": "COc1ccc(C(C)C)[nH+]c1", "proton_affinity_ev": 9.999}
{"substituent": "hydroxymethyl", "molecule": "CC(C)c1ccc(CO)cn1", "product": "CC(C)c1ccc(CO)c[nH+]1", "proton_affinity_ev": 10.054}
{"substituent": "isopropyl", "molecule": "CC(C)c1ccc(C(C)C)nc1", "product": "CC(C)c1ccc(C(C)C)[nH+]c1", "proton_affinity_ev": 10.068}
{"substituent": "amino", "molecule": "CC(C)c1ccc(N)cn1", "product": "CC(C)c1ccc(N)c[nH+]1", "proton_affinity_ev": 10.094}
{"substituent": "benzyl", "molecule": "CC(C)c1ccc(Cc2ccccc2)cn1", "product": "CC(C)c1ccc(Cc2ccccc2)c[nH+]1", "proton_affinity_ev": 10.109}
{"substituent": "aminomethyl", "molecule": "CC(C)c1ccc(CN)cn1", "product": "CC(C)c1ccc(CN)c[nH+]1", "proton_affinity_ev": 10.115}